**Bonds broken and formed (computed, gas phase, 298.15 K, bond dissociation enthalpies in kJ/mol, machine-learned potential, ±3 kJ/mol)**

CC(=O)Oc1cccc(NC(=O)CC2CC2)c1 + CCl -> CCC(=O)Nc1cccc(OC(C)=O)c1 + ClC1CC1: ΔH 6 kJ/mol
  broken: C-C in CC(=O)Oc1cccc(NC(=O)CC2CC2)c1 400, C-Cl in CCl 350
  formed: C-C in CCC(=O)Nc1cccc(OC(C)=O)c1 360, C-Cl in ClC1CC1 384